Isomers (computed, isolated molecules, 298.15 K):

**C9H10O (±0.2 kcal/mol)**

| isomer | ΔH relative to the lowest isomer listed (kcal/mol) |
| --- | --- |
| C#CC1=CCC[C@@H]1[C@@H]1CO1 | 0.0 |
| C#CC1=CCC[C@@H]1[C@H]1CO1 | 0.4 |

**C5H8N2O5 (±0.5 kcal/mol)**

| isomer | ΔH relative to the lowest isomer listed (kcal/mol) |
| --- | --- |
| CC(=O)N[C@@H](C[N+](=O)[O-])C(=O)O | 0.0 |
| O=CN(CCC(=O)O)C[N+](=O)[O-] | 9.3 |
| CC(=O)OCN(C=O)C[N+](=O)[O-] | 15.9 |
| CO/C(C[N+](=O)[O-])=N/CC(=O)O | 31.3 |